Deprotonation enthalpies (calculated, gas phase, 298.15 K, ±0.6 kcal/mol)

C=NCCN:

ion formed	atom	deprotonation enthalpy (kcal/mol)
C=NCC[NH-]	N	391.9

CCc1cccc(NC(=O)CC#N)c1:

ion formed	atom	deprotonation enthalpy (kcal/mol)
CCc1cccc(NC(=O)[CH-]C#N)c1	C	337.1
CCc1cccc([N-]C(=O)CC#N)c1	N	338.3

CC(=O)NC1CC(Cc2ccccc2)C(=O)O1:

ion formed	atom	deprotonation enthalpy (kcal/mol)
CC(=O)[N-]C1CC(Cc2ccccc2)C(=O)O1	N	342.7
CC(=O)NC1C[C-](Cc2ccccc2)C(=O)O1	C	355.9
[CH2-]C(=O)NC1CC(Cc2ccccc2)C(=O)O1	C	364.5

C#CN1CCOC(Cc2ccccc2)C1:

ion formed	atom	deprotonation enthalpy (kcal/mol)
[C-]#CN1CCOC(Cc2ccccc2)C1	C	378.4